Conformers, calculated (isolated molecules, atoms numbered as in the SMILES, hydrogens last, machine-learned potential, ±0.1 kcal/mol)

CC(C)CCCCl:

| conformer | shape | relative energy (kcal/mol) |
| --- | --- | --- |
| 1 | C1-C2-C4-C5 -57°; C2-C4-C5-C6 -56°; C4-C5-C6-Cl7 -60° | 0.00 |
| 2 | C1-C2-C4-C5 -62°; C2-C4-C5-C6 -178°; C4-C5-C6-Cl7 66° | 0.01 |
| 3 | C1-C2-C4-C5 -63°; C2-C4-C5-C6 -175°; C4-C5-C6-Cl7 -180° | 0.06 |
| 4 | C1-C2-C4-C5 -58°; C2-C4-C5-C6 -60°; C4-C5-C6-Cl7 -175° | 0.46 |
| 5 | C1-C2-C4-C5 62°; C2-C4-C5-C6 -180°; C4-C5-C6-Cl7 180° | 0.79 |

CCc1ccc2ccc(-c3ccccc3)nc2c1:

| conformer | shape | relative energy (kcal/mol) |
| --- | --- | --- |
| 1 | C1-C2-C3-C4 -75°; C8-C9-C10-C11 -156° | 0.00 |
| 2 | C1-C2-C3-C4 73°; C8-C9-C10-C11 24° | 0.01 |
| 3 | C1-C2-C3-C4 -78°; C8-C9-C10-C11 156° | 0.03 |

N[C@](O)(Cc1ccc(F)cc1)c1cccs1:

| conformer | shape | relative energy (kcal/mol) |
| --- | --- | --- |
| 1 | H17-N1-C2-O3 -62°; N1-C2-O3-H19 -166°; N1-C2-C4-C5 176°; C2-C4-C5-C6 -94°; N1-C2-C12-C13 -136° | 0.00 |
| 2 | H17-N1-C2-O3 56°; N1-C2-O3-H19 74°; N1-C2-C4-C5 -173°; C2-C4-C5-C6 95°; N1-C2-C12-C13 -152° | 0.06 |
| 3 | H17-N1-C2-O3 -64°; N1-C2-O3-H19 65°; N1-C2-C4-C5 56°; C2-C4-C5-C6 -97°; N1-C2-C12-C13 -151° | 0.21 |
| 4 | H17-N1-C2-O3 65°; N1-C2-O3-H19 -69°; N1-C2-C4-C5 64°; C2-C4-C5-C6 -89°; N1-C2-C12-C13 -148° | 0.52 |
| 5 | H17-N1-C2-O3 -71°; N1-C2-O3-H19 -47°; N1-C2-C4-C5 -62°; C2-C4-C5-C6 -84°; N1-C2-C12-C13 26° | 0.91 |

O=C(O)c1cccc(C(=O)NCS)c1:

| conformer | shape | relative energy (kcal/mol) |
| --- | --- | --- |
| 1 | O1-C2-O3-H15 0°; O1-C2-C4-C5 -1°; C7-C8-C9-O10 20°; C8-C9-N11-C12 174°; C9-N11-C12-S13 -75° | 0.00 |
| 2 | O1-C2-O3-H15 0°; O1-C2-C4-C5 -180°; C7-C8-C9-O10 18°; C8-C9-N11-C12 -174°; C9-N11-C12-S13 77° | 0.23 |
| 3 | O1-C2-O3-H15 0°; O1-C2-C4-C5 0°; C7-C8-C9-O10 -158°; C8-C9-N11-C12 174°; C9-N11-C12-S13 -74° | 0.46 |
| 4 | O1-C2-O3-H15 -1°; O1-C2-C4-C5 -1°; C7-C8-C9-O10 24°; C8-C9-N11-C12 -174°; C9-N11-C12-S13 76° | 0.55 |
| 5 | O1-C2-O3-H15 0°; O1-C2-C4-C5 180°; C7-C8-C9-O10 157°; C8-C9-N11-C12 -174°; C9-N11-C12-S13 75° | 0.88 |

CC(=O)CC[C@H](Cl)C(=O)O:

| conformer | shape | relative energy (kcal/mol) |
| --- | --- | --- |
| 1 | C1-C2-C4-C5 177°; C2-C4-C5-C6 -67°; C4-C5-C6-Cl7 -62°; C5-C6-C8-O9 18°; C6-C8-O10-H19 -178° | 0.00 |
| 2 | C1-C2-C4-C5 -160°; C2-C4-C5-C6 82°; C4-C5-C6-Cl7 66°; C5-C6-C8-O9 85°; C6-C8-O10-H19 171° | 0.00 |
| 3 | C1-C2-C4-C5 178°; C2-C4-C5-C6 68°; C4-C5-C6-Cl7 -177°; C5-C6-C8-O9 17°; C6-C8-O10-H19 -177° | 0.48 |
| 4 | C1-C2-C4-C5 174°; C2-C4-C5-C6 -67°; C4-C5-C6-Cl7 -62°; C5-C6-C8-O9 -124°; C6-C8-O10-H19 179° | 0.87 |
| 5 | C1-C2-C4-C5 -161°; C2-C4-C5-C6 58°; C4-C5-C6-Cl7 179°; C5-C6-C8-O9 -76°; C6-C8-O10-H19 8° | 0.95 |

CN[C@H]1CCC[C@]1(C#N)NC(C)=O:

| conformer | shape | relative energy (kcal/mol) |
| --- | --- | --- |
| 1 | C1-N2-C3-C4 67°; C6-C7-N10-C11 62°; C7-N10-C11-C12 170° | 0.00 |
| 2 | C1-N2-C3-C4 73°; C6-C7-N10-C11 -58°; C7-N10-C11-C12 -175° | 1.83 |
| 3 | C1-N2-C3-C4 176°; C6-C7-N10-C11 -55°; C7-N10-C11-C12 180° | 2.05 |
| 4 | C1-N2-C3-C4 77°; C6-C7-N10-C11 69°; C7-N10-C11-C12 172° | 3.05 |
| 5 | C1-N2-C3-C4 179°; C6-C7-N10-C11 61°; C7-N10-C11-C12 175° | 3.37 |